Deprotonation enthalpies of C=CCC(N)=NC, calculated (gas phase, 298.15 K, ±0.4 kcal/mol)

ion formed	atom	deprotonation enthalpy (kcal/mol)
C=CCC([NH-])=NC	N	363.2